Reaction enthalpies from bond strengths, calculated (gas phase, 298.15 K, bond dissociation enthalpies in kJ/mol, ±2 kJ/mol):

COC1(C(C)C)CCC1 + [H][H] (hydrogen) -> C (methane) + CCC1(OC)CCC1; broken C-C in COC1(C(C)C)CCC1 362, H-H in [H][H] (hydrogen) 435; formed C-H in C (methane) 438, C-H in CCC1(OC)CCC1 413; ΔH 797 - 851 = -54 kJ/mol